Computed bond strengths (isolated molecules, 298.15 K, machine-learned potential, ±0.6 kcal/mol)

**O=C(NCO)c1cccc(Br)c1**

bond: radicals formed | bond dissociation enthalpy (kcal/mol)
- C-Br: O=C(NCO)c1c[c]ccc1 + bromine atom ([Br]) | 81.8
- C-H: O=C(N[CH]O)c1cccc(Br)c1 + hydrogen atom ([H]) | 92.6
- C-O: [CH2]NC(=O)c1cccc(Br)c1 + hydroxyl radical ([OH]) | 92.8
- C-N: [NH]C(=O)c1cccc(Br)c1 + [CH2]O | 97.1
- C-N: O=[C]c1cccc(Br)c1 + [NH]CO | 97.9
- C-C: O=[C]NCO + Brc1c[c]ccc1 | 102.3
- N-H: O=C([N]CO)c1cccc(Br)c1 + hydrogen atom ([H]) | 107.6
- O-H: [O]CNC(=O)c1cccc(Br)c1 + hydrogen atom ([H]) | 108.1
- C-H: O=C(NCO)c1[c]ccc(Br)c1 + hydrogen atom ([H]) | 112.0
- C-H: O=C(NCO)c1[c]c(Br)ccc1 + hydrogen atom ([H]) | 112.5
- C-H: O=C(NCO)c1c[c]cc(Br)c1 + hydrogen atom ([H]) | 113.0
- C-H: O=C(NCO)c1cc[c]c(Br)c1 + hydrogen atom ([H]) | 114.3

**COC(Cc1ccco1)=NCc1ccc(N)cc1**

- C-N: COC(=[N])Cc1ccco1 + [CH2]c1ccc(N)cc1 | 68.2
- C-O: methyl radical ([CH3]) + Nc1ccc(CN=C([O])Cc2ccco2)cc1 | 70.8
- C-H: COC(Cc1ccco1)=N[CH]c1ccc(N)cc1 + hydrogen atom ([H]) | 78.4
- C-C: CO[C]=NCc1ccc(N)cc1 + [CH2]c1ccco1 | 79.3
- C-H: COC([CH]c1ccco1)=NCc1ccc(N)cc1 + hydrogen atom ([H]) | 81.2
- N-H: COC(Cc1ccco1)=NCc1ccc([NH])cc1 + hydrogen atom ([H]) | 89.8
- C-C: [CH2]N=C(Cc1ccco1)OC + Nc1cc[c]cc1 | 93.2
- C-O: methoxy radical (C[O]) + Nc1ccc(CN=[C]Cc2ccco2)cc1 | 97.0
- C-H: [CH2]OC(Cc1ccco1)=NCc1ccc(N)cc1 + hydrogen atom ([H]) | 99.2
- C-N: COC(Cc1ccco1)=NCc1cc[c]cc1 + amino radical ([NH2]) | 104.1
- C-C: [CH2]C(=NCc1ccc(N)cc1)OC + [c]1ccco1 | 105.7
- C-H: COC(Cc1ccco1)=NCc1[c]cc(N)cc1 + hydrogen atom ([H]) | 112.8
- C-H: COC(Cc1ccco1)=NCc1c[c]c(N)cc1 + hydrogen atom ([H]) | 112.8
- C-H: COC(Cc1cc[c]o1)=NCc1ccc(N)cc1 + hydrogen atom ([H]) | 119.7
- C-H: COC(Cc1c[c]co1)=NCc1ccc(N)cc1 + hydrogen atom ([H]) | 119.9
- C-H: COC(Cc1[c]cco1)=NCc1ccc(N)cc1 + hydrogen atom ([H]) | 120.0

**CCCOC(=O)C(N)OC**

- C-O: CCCOC(=O)[CH]N + methoxy radical (C[O]) | 69.3
- C-N: CCCOC(=O)[CH]OC + amino radical ([NH2]) | 79.6
- C-H: CCCOC(=O)[C](N)OC + hydrogen atom ([H]) | 82.3
- C-O: CCCOC(=O)C(N)[O] + methyl radical ([CH3]) | 85.0
- C-C: CCCO[C]=O + CO[CH]N | 85.8
- C-C: ethyl radical ([CH2]C) + [CH2]OC(=O)C(N)OC | 89.7
- C-O: [CH2]CC + COC(N)C([O])=O | 90.8
- C-C: methyl radical ([CH3]) + [CH2]COC(=O)C(N)OC | 90.9
- C-H: [CH2]OC(N)C(=O)OCCC + hydrogen atom ([H]) | 96.4
- C-H: CC[CH]OC(=O)C(N)OC + hydrogen atom ([H]) | 98.5
- C-H: C[CH]COC(=O)C(N)OC + hydrogen atom ([H]) | 99.2
- C-O: CCC[O] + COC(N)[C]=O | 99.2
- C-H: [CH2]CCOC(=O)C(N)OC + hydrogen atom ([H]) | 101.8
- N-H: CCCOC(=O)C([NH])OC + hydrogen atom ([H]) | 103.2

**CC(C)c1cccc(NC(=O)CC2CC2)c1**

- C-C: methyl radical ([CH3]) + C[CH]c1cccc(NC(=O)CC2CC2)c1 | 77.8
- C-N: CC(C)c1cccc([NH])c1 + O=[C]CC1CC1 | 84.0
- C-C: CC(C)c1cccc(N[C]=O)c1 + [CH2]C1CC1 | 84.8
- C-H: C[C](C)c1cccc(NC(=O)CC2CC2)c1 + hydrogen atom ([H]) | 86.7
- C-H: CC(C)c1cccc(NC(=O)[CH]C2CC2)c1 + hydrogen atom ([H]) | 90.9
- C-C: [CH2]C(=O)Nc1cccc(C(C)C)c1 + [CH]1CC1 | 95.4
- N-H: CC(C)c1cccc([N]C(=O)CC2CC2)c1 + hydrogen atom ([H]) | 96.7
- C-C: isopropyl radical (C[CH]C) + O=C(CC1CC1)Nc1c[c]ccc1 | 100.7
- C-H: [CH2]C(C)c1cccc(NC(=O)CC2CC2)c1 + hydrogen atom ([H]) | 101.4
- C-H: CC(C)c1cccc(NC(=O)C[C]2CC2)c1 + hydrogen atom ([H]) | 106.2
- C-H: CC(C)c1cccc(NC(=O)CC2[CH]C2)c1 + hydrogen atom ([H]) | 108.9
- C-N: CC(C)c1c[c]ccc1 + [NH]C(=O)CC1CC1 | 110.8
- C-H: CC(C)c1c[c]cc(NC(=O)CC2CC2)c1 + hydrogen atom ([H]) | 112.3
- C-H: CC(C)c1[c]c(NC(=O)CC2CC2)ccc1 + hydrogen atom ([H]) | 112.4
- C-H: CC(C)c1[c]ccc(NC(=O)CC2CC2)c1 + hydrogen atom ([H]) | 112.6
- C-H: CC(C)c1cc[c]c(NC(=O)CC2CC2)c1 + hydrogen atom ([H]) | 113.7